# Calculated bond lengths and angles (gas phase, atoms numbered as in the SMILES, hydrogens last)

## OB(O)c1cnc2c(n1)CCOC2

bond	length (Å)
O1-B2	1.355
B2-O3	1.358
B2-C4	1.571
C4:C5	1.393
C5:N6	1.334
N6:C7	1.331
C7:C8	1.400
C8:N9	1.331
C8-C10	1.501
C10-C11	1.519
C11-O12	1.417
O12-C13	1.410
N9:C4	1.348
C13-C7	1.505

angle	value (degrees)
O1-B2-O3	121.4
O1-B2-C4	119.2
O3-B2-C4	119.4
B2-C4-C5	124.4
B2-C4-N9	115.3
C5-C4-N9	120.3
C4-C5-N6	122.7
C5-N6-C7	116.3
N6-C7-C8	122.3
N6-C7-C13	117.2
C8-C7-C13	120.5
C7-C8-N9	120.9
C7-C8-C10	120.0
N9-C8-C10	119.1

## OB(O)c1cncc2ccc(F)cc12

bond	length (Å)
O1-B2	1.368
B2-O3	1.367
B2-C4	1.565
C4:C5	1.382
C5:N6	1.359
N6:C7	1.311
C7:C8	1.415
C8:C9	1.415
C9:C10	1.369
C10:C11	1.404
C11-F12	1.342
C11:C13	1.365
C13:C14	1.418
C14:C4	1.431
C14:C8	1.418

angle	value (degrees)
O1-B2-O3	122.8
O1-B2-C4	120.5
O3-B2-C4	116.7
B2-C4-C5	116.8
B2-C4-C14	126.1
C5-C4-C14	117.2
C4-C5-N6	126.0
C5-N6-C7	116.4
N6-C7-C8	124.4
C7-C8-C9	120.8
C7-C8-C14	118.5
C9-C8-C14	120.7
C8-C9-C10	120.5
C9-C10-C11	118.0

## OB(O)c1cnccc1/N=N/c1cnsn1

bond	length (Å)
O1-B2	1.353
B2-O3	1.363
B2-C4	1.581
C4:C5	1.403
C5:N6	1.332
N6:C7	1.340
C7:C8	1.384
C8:C9	1.393
C9-N10	1.423
N10=N11	1.251
N11-C12	1.411
C12:C13	1.417
C13:N14	1.321
N14:S15	1.628
S15:N16	1.613
C9:C4	1.398
N16:C12	1.326

angle	value (degrees)
O1-B2-O3	119.3
O1-B2-C4	124.8
O3-B2-C4	115.9
B2-C4-C5	119.4
B2-C4-C9	124.9
C5-C4-C9	115.7
C4-C5-N6	125.0
C5-N6-C7	117.1
N6-C7-C8	123.9
C7-C8-C9	117.6
C8-C9-N10	123.4
C8-C9-C4	120.7
N10-C9-C4	116.0
C9-N10-N11	115.3

## OB(O)c1cnncn1

bond	length (Å)
O1-B2	1.363
B2-O3	1.353
B2-C4	1.579
C4:C5	1.400
C5:N6	1.329
N6:N7	1.332
N7:C8	1.331
C8:N9	1.335
N9:C4	1.335

angle	value (degrees)
O1-B2-O3	126.1
O1-B2-C4	115.7
O3-B2-C4	118.2
B2-C4-C5	121.7
B2-C4-N9	119.4
C5-C4-N9	118.9
C4-C5-N6	122.9
C5-N6-N7	117.9
N6-N7-C8	117.9
N7-C8-N9	127.4
C8-N9-C4	115.0

## OB(O)c1cnno1

bond	length (Å)
O1-B2	1.360
B2-O3	1.355
B2-C4	1.560
C4:C5	1.358
C5:N6	1.375
N6:N7	1.257
N7:O8	1.416
O8:C4	1.343

angle	value (degrees)
O1-B2-O3	126.7
O1-B2-C4	115.4
O3-B2-C4	117.9
B2-C4-C5	132.2
B2-C4-O8	120.6
C5-C4-O8	107.2
C4-C5-N6	107.6
C5-N6-N7	109.9
N6-N7-O8	108.4
N7-O8-C4	106.9

## OB(O)c1cnsc1B(O)O

bond	length (Å)
O1-B2	1.363
B2-O3	1.377
B2-C4	1.550
C4:C5	1.424
C5:N6	1.319
N6:S7	1.639
S7:C8	1.702
C8-B9	1.572
B9-O10	1.351
B9-O11	1.363
C8:C4	1.394

angle	value (degrees)
O1-B2-O3	122.8
O1-B2-C4	117.2
O3-B2-C4	120.0
B2-C4-C5	120.8
B2-C4-C8	129.7
C5-C4-C8	109.5
C4-C5-N6	117.3
C5-N6-S7	108.4
N6-S7-C8	96.9
S7-C8-B9	118.3
S7-C8-C4	107.8
B9-C8-C4	133.8
C8-B9-O10	124.9
C8-B9-O11	115.5